# Enthalpies of isomers (computed, gas phase, 298.15 K)

## C13H23F3N2O2S2 (±1.3 kJ/mol)

isomer: relative enthalpy (kJ/mol)
NS(=O)(=O)C[C@@H]1CC[C@@H](N(CC(F)(F)F)[C@H]2CCCCS2)C1: 11.9
NS(=O)(=O)C[C@@H]1CC[C@@H](N(CC(F)(F)F)[C@@H]2CCCCS2)C1: 7.8
NS(=O)(=O)C[C@@H]1CC[C@H](N(CC(F)(F)F)[C@H]2CCCCS2)C1: 3.4
NS(=O)(=O)C[C@@H]1CC[C@H](N(CC(F)(F)F)[C@@H]2CCCCS2)C1: 0.0

## C14H16O3 (±3 kJ/mol)

COc1ccc([C@@H]2CC[C@H](C(C)=O)C2=O)cc1: 34.2
CC(=O)CC(=O)CCC(=O)Cc1ccccc1: 0.0

## C2H4O3 (±0.6 kJ/mol)

CO/C=[O+]\[O-]: 2.2
CO/C=[O+]/[O-]: 0.0

## C9H12F3N3O (±3 kJ/mol)

N#C[C@@H]1N[C@@H]2CC[C@H](CC(F)(F)F)[C@]12NO: 249.1
CC(C)(C)n1nc2c(n1)O[C@@H](C(F)(F)F)C2: 148.7
CCNc1cc(OCC)nc(C(F)(F)F)n1: 0.0